**Calculated conformers (isolated molecules, atoms numbered as in the SMILES, hydrogens last, machine-learned potential, ±0.1 kcal/mol)**

**C=CC=C=CC#CC**

conformer,shape,ΔE (kcal/mol)
1,C1-C2-C3-C4 -180°,0.00
2,C1-C2-C3-C4 -180°,0.00
3,C1-C2-C3-C4 -12°,2.26
4,C1-C2-C3-C4 -6°,2.28
5,C1-C2-C3-C4 10°,2.34

**C=CC=C=CC1CC1**

conformer,shape,ΔE (kcal/mol)
1,C1-C2-C3-C4 179°; C4-C5-C6-C7 11°,0.00
2,C1-C2-C3-C4 179°; C4-C5-C6-C7 -78°,0.04
3,C1-C2-C3-C4 1°; C4-C5-C6-C7 14°,2.23
4,C1-C2-C3-C4 1°; C4-C5-C6-C7 -81°,4.67
5,C1-C2-C3-C4 -3°; C4-C5-C6-C7 -151°,4.72

**C=CC=C=CCC**

conformer,shape,ΔE (kcal/mol)
1,C1-C2-C3-C4 179°; C4-C5-C6-C7 0°,0.00
2,C1-C2-C3-C4 -180°; C4-C5-C6-C7 117°,0.39
3,C1-C2-C3-C4 -180°; C4-C5-C6-C7 -117°,0.41
4,C1-C2-C3-C4 -9°; C4-C5-C6-C7 -1°,2.25
5,C1-C2-C3-C4 8°; C4-C5-C6-C7 -117°,2.74

**C=CC=C=CCCl**

conformer,shape,ΔE (kcal/mol)
1,C1-C2-C3-C4 180°; C4-C5-C6-Cl7 -119°,0.00
2,C1-C2-C3-C4 179°; C4-C5-C6-Cl7 -119°,0.05
3,C1-C2-C3-C4 14°; C4-C5-C6-Cl7 115°,2.16
4,C1-C2-C3-C4 7°; C4-C5-C6-Cl7 -118°,2.40

**C=CC=C=COC(C)=O**

conformer,shape,ΔE (kcal/mol)
1,C1-C2-C3-C4 180°; C4-C5-O6-C7 180°; C5-O6-C7-C8 -180°,0.00
2,C1-C2-C3-C4 180°; C4-C5-O6-C7 175°; C5-O6-C7-C8 178°,0.04
3,C1-C2-C3-C4 3°; C4-C5-O6-C7 -179°; C5-O6-C7-C8 -179°,2.39

**C=CC=C=CP(C)C**

conformer,shape,ΔE (kcal/mol)
1,C1-C2-C3-C4 7°; C4-C5-P6-C7 -111°,0.00
2,C1-C2-C3-C4 -4°; C4-C5-P6-C7 -113°,0.04